**Tautomers, computed (gas phase, 298.15 K, ±0.02 eV)**

| tautomer A | tautomer B | ΔH (A to B) (eV) | ΔG (A to B) (eV) | B at equilibrium (%) |
| --- | --- | --- | --- | --- |
| C=Cc1ccc(CC(=O)O)s1 | C=Cc1ccc(C=C(O)O)s1 | 0.821 | 0.833 | <1 |
| CC(=O)Cc1ccc(Cc2ccccc2)s1 | C=C(O)Cc1ccc(Cc2ccccc2)s1 | 0.493 | 0.525 | <1 |
| CC(=O)Cc1ccc(Cc2ccccc2)s1 | CC(O)=Cc1ccc(Cc2ccccc2)s1 | 0.247 | 0.281 | <1 |
| CC(=O)Cc1ccc(S)s1 | C=C(O)CC1=CCC(=S)S1 | 0.857 | 0.898 | <1 |
| CC(=O)Cc1ccc(S)s1 | CC(=O)C=C1CC=C(S)S1 | 0.520 | 0.537 | <1 |
| CC(=O)Cc1ccc(S)s1 | CC(=O)C=C1CCC(=S)S1 | 0.298 | 0.329 | <1 |
| CC(=O)Cc1ccc(S)s1 | CC(O)=CC1=CCC(=S)S1 | 0.637 | 0.686 | <1 |
| CC(=O)Nc1ccc(C#N)s1 | C=C(O)Nc1ccc(C#N)s1 | 1.093 | 1.108 | <1 |
| CC(=O)Nc1ccc(C#N)s1 | C=C(O)N=C1CC=C(C#N)S1 | 1.485 | 1.508 | <1 |
| CC(=O)Nc1ccc(C#N)s1 | CC(=O)N=C1CC=C(C#N)S1 | 0.680 | 0.700 | <1 |
| CC(=O)Nc1ccc(C#N)s1 | CC(O)=Nc1ccc(C#N)s1 | 0.446 | 0.453 | <1 |
| CC(=O)Nc1ccc(C(=O)O)s1 | CC(=O)N=C1C=CC(=C(O)O)S1 | 1.223 | 1.240 | <1 |
| CC(=O)Nc1ccc(C(=O)O)s1 | C=C(O)N=C1C=CC(=C(O)O)S1 | 2.102 | 2.119 | <1 |
| CC(=O)Nc1ccc(C(=O)O)s1 | C=C(O)Nc1ccc(C(=O)O)s1 | 1.074 | 1.095 | <1 |
| CC(=O)Nc1ccc(C(=O)O)s1 | CC(=O)N=C1C=CC(C(=O)O)S1 | 0.683 | 0.705 | <1 |
| CC(=O)Nc1ccc(C(C)C)s1 | CC(O)=Nc1ccc(C(C)C)s1 | 0.423 | 0.440 | <1 |
| CC(=O)Nc1ccc(C(C)C)s1 | C=C(O)Nc1ccc(C(C)C)s1 | 1.042 | 1.060 | <1 |
| CC(=O)Nc1ccc(C(C)C)s1 | CC(=O)N=C1CC=C(C(C)C)S1 | 0.502 | 0.535 | <1 |
| CC(=O)Nc1ccc(C(C)C)s1 | C=C(O)N=C1CC=C(C(C)C)S1 | 1.276 | 1.310 | <1 |
| CC(=O)Nc1ccc(C(F)(F)F)s1 | CC(O)=Nc1ccc(C(F)(F)F)s1 | 0.432 | 0.443 | <1 |
| CC(=O)Nc1ccc(C(F)(F)F)s1 | C=C(O)Nc1ccc(C(F)(F)F)s1 | 1.090 | 1.104 | <1 |
| CC(=O)Nc1ccc(C(F)(F)F)s1 | C=C(O)N=C1CC=C(C(F)(F)F)S1 | 1.406 | 1.437 | <1 |
| CC(=O)Nc1ccc(C(F)(F)F)s1 | CC(=O)N=C1CC=C(C(F)(F)F)S1 | 0.612 | 0.636 | <1 |
| CC(=O)Nc1ccc(C)s1 | C=C(O)N=C1CC=C(C)S1 | 1.269 | 1.311 | <1 |
| CC(=O)Nc1ccc(C)s1 | CC(O)=Nc1ccc(C)s1 | 0.414 | 0.443 | <1 |
| CC(=O)Nc1ccc(C)s1 | CC(=O)N=C1CC=C(C)S1 | 0.492 | 0.526 | <1 |
| CC(=O)Nc1ccc(C)s1 | C=C(O)Nc1ccc(C)s1 | 1.050 | 1.065 | <1 |